Bonds broken and formed (calculated, gas phase, 298.15 K, bond dissociation enthalpies in kJ/mol, ±2 kJ/mol)

O=C(S)CC(=O)C1CO1 + [H][H] -> CC(=O)C1CO1 + O=CS; broken C-C in O=C(S)CC(=O)C1CO1 305.1, H-H in [H][H] 435.4; formed C-H in CC(=O)C1CO1 400.6, C-H in O=CS 362.1; ΔH 740.5 - 762.7 = -22.2 kJ/mol

O=CC(=O)CC(=O)c1ccc(C(F)(F)F)cc1 + Cl -> O=CC(=O)CC(=O)c1ccc(C(F)(F)F)c(Cl)c1 + [H][H]; broken C-H in O=CC(=O)CC(=O)c1ccc(C(F)(F)F)cc1 478.5, Cl-H in Cl 431.1; formed C-Cl in O=CC(=O)CC(=O)c1ccc(C(F)(F)F)c(Cl)c1 395.7, H-H in [H][H] 435.4; ΔH 909.6 - 831.1 = 78.5 kJ/mol

O=CCC(=O)C1CC1 + Cl -> O=CCC(=O)C1CC1Cl + [H][H]; broken C-H in O=CCC(=O)C1CC1 458.6, Cl-H in Cl 431.1; formed C-Cl in O=CCC(=O)C1CC1Cl 382.7, H-H in [H][H] 435.4; ΔH 889.7 - 818.1 = 71.6 kJ/mol

O=CCC(=O)CCl + C -> CC(Cl)C(=O)CC=O + [H][H]; broken C-H in O=CCC(=O)CCl 377.2, C-H in C 438.0; formed C-C in CC(Cl)C(=O)CC=O 340.8, H-H in [H][H] 435.4; ΔH 815.2 - 776.2 = 39.0 kJ/mol

O=CCC(=O)c1ccc([N+](=O)[O-])cc1 + O -> O=CCC(=O)c1ccc([N+](=O)[O-])c(O)c1 + [H][H]; broken C-H in O=CCC(=O)c1ccc([N+](=O)[O-])cc1 483.9, O-H in O 496.4; formed C-O in O=CCC(=O)c1ccc([N+](=O)[O-])c(O)c1 490.7, H-H in [H][H] 435.4; ΔH 980.3 - 926.1 = 54.2 kJ/mol